# Proton affinities of CN(C)C(C)(C)CCO, calculated (gas phase, 298.15 K, from a machine-learned potential, ±2 kJ/mol)

ion formed: atom, proton affinity (kJ/mol)
C[NH+](C)C(C)(C)CCO: N, 1004.9